Heats of reaction, calculated (isolated molecules, 298.15 K, machine-learned potential, ±2 kJ/mol):

| reaction | type | heat of reaction (kJ/mol) | ΔG (kJ/mol) |
| --- | --- | --- | --- |
| COCCC(=O)Cl + C ⇌ CCCOC + O=CCl | exchange of groups with methane | 43.7 | 35.6 |
| COCCC(=O)Cl + ClCl ⇌ O=C(Cl)CCOCCl + Cl | chlorination of a saturated carbon | -133.5 | -130.3 |